Enthalpies of homolysis, calculated (isolated molecules, 298.15 K, some bonds left out, from a machine-learned potential, ±0.02 eV)

**CC(=O)NCCC(C)C(C)(C)C**

bond	radicals formed	enthalpy of homolysis (eV)
C-C	[CH3] + CC(CCN[C]=O)C(C)(C)C	3.823
C-N	C[C]=O + CC(CC[NH])C(C)(C)C	4.213
C-N	CC([NH])=O + [CH2]CC(C)C(C)(C)C	4.158
C-C	[CH2]NC(C)=O + [CH2]C(C)C(C)(C)C	3.581
C-C	[CH2]CNC(C)=O + C[CH]C(C)(C)C	3.766
C-C	CC(=O)NCC[CH]C(C)(C)C + [CH3]	3.711
C-C	C[CH]CCNC(C)=O + C[C](C)C	3.572
C-C	C[C](C)C(C)CCNC(C)=O + [CH3]	3.662
C-H	[CH2]C(=O)NCCC(C)C(C)(C)C + [H]	4.269
N-H	CC(=O)[N]CCC(C)C(C)(C)C + [H]	4.641
C-H	CC(=O)N[CH]CC(C)C(C)(C)C + [H]	4.051
C-H	CC(=O)NC[CH]C(C)C(C)(C)C + [H]	4.265
C-H	C[C](CCNC(C)=O)C(C)(C)C + [H]	4.148
C-H	[CH2]C(CCNC(C)=O)C(C)(C)C + [H]	4.356
C-H	[CH2]C(C)(C)C(C)CCNC(C)=O + [H]	4.413

**C1COCSC1**

bond	radicals formed	enthalpy of homolysis (eV)
C-H	[CH]1COCSC1 + [H]	4.319
C-H	[CH]1OCCCS1 + [H]	4.006
C-H	[CH]1CCOCS1 + [H]	4.063